## Conformers of CO[C@@]1(Cl)NC[C@@H](Br)[C@@H]1C(=O)CC(F)(F)F (computed, gas phase, atoms numbered as in the SMILES, hydrogens last, ±0.004 eV)

{"conformer": "1", "shape": "C1-O2-C3-Cl4 -74°; C7-C9-C10-O11 4°; C9-C10-C12-C13 -87°; C10-C12-C13-F14 -59°", "relative_energy_ev": 0.000}
{"conformer": "2", "shape": "C1-O2-C3-Cl4 -73°; C7-C9-C10-O11 3°; C9-C10-C12-C13 -173°; C10-C12-C13-F14 60°", "relative_energy_ev": 0.022}
{"conformer": "3", "shape": "C1-O2-C3-Cl4 -73°; C7-C9-C10-O11 1°; C9-C10-C12-C13 176°; C10-C12-C13-F14 63°", "relative_energy_ev": 0.022}
{"conformer": "4", "shape": "C1-O2-C3-Cl4 -170°; C7-C9-C10-O11 3°; C9-C10-C12-C13 -80°; C10-C12-C13-F14 65°", "relative_energy_ev": 0.088}
{"conformer": "5", "shape": "C1-O2-C3-Cl4 -63°; C7-C9-C10-O11 -4°; C9-C10-C12-C13 172°; C10-C12-C13-F14 63°", "relative_energy_ev": 0.127}